**Calculated bond strengths of O=[N+]([O-])c1snnc1Cl (isolated molecules, 298.15 K, from a machine-learned potential, ±0.5 kcal/mol)**

bond: radicals formed | bond dissociation enthalpy (kcal/mol)
C-N: O=[N+][O-] + Clc1[c]snn1 | 66.7
C-Cl: O=[N+]([O-])c1[c]nns1 + chlorine atom, [Cl] | 96.6